Reaction enthalpies from bond strengths, computed (gas phase, 298.15 K, bond dissociation enthalpies in kJ/mol, ±2 kJ/mol)

CN(CCO)C(=O)CC(F)(F)F + water (O) → ethylene glycol (OCCO) + CNC(=O)CC(F)(F)F
Broken: C-N in CN(CCO)C(=O)CC(F)(F)F 383, O-H in water (O) 496
Formed: C-O in ethylene glycol (OCCO) 400, N-H in CNC(=O)CC(F)(F)F 453
ΔH = 879 - 853 = 26 kJ/mol

CN(CCO)C(=O)CCc1ccccc1 + ammonia (N) → methylamine (CN) + O=C(CCc1ccccc1)NCCO
Broken: C-N in CN(CCO)C(=O)CCc1ccccc1 377, N-H in ammonia (N) 449
Formed: C-N in methylamine (CN) 352, N-H in O=C(CCc1ccccc1)NCCO 461
ΔH = 826 - 813 = 13 kJ/mol